Conformers of O=C(NC(=O)c1cn[nH]n1)N[C@@H]1Cc2ncoc2CN1, calculated (isolated molecules, atoms numbered as in the SMILES, hydrogens last, ±0.1 kcal/mol)

conformer: shape, ΔE (kcal/mol)
- 1: O1-C2-N3-C4 177°; C2-N3-C4-O5 2°; N3-C4-C6-C7 -179°; O1-C2-N11-C12 -6°; C2-N11-C12-C13 -97°; hydrogen bond N11-H···O5 1.92 Å, 0.00
- 2: O1-C2-N3-C4 -175°; C2-N3-C4-O5 -3°; N3-C4-C6-C7 179°; O1-C2-N11-C12 9°; C2-N11-C12-C13 -148°; hydrogen bond N11-H···O5 1.91 Å, 0.54
- 3: O1-C2-N3-C4 -179°; C2-N3-C4-O5 1°; N3-C4-C6-C7 -180°; O1-C2-N11-C12 4°; C2-N11-C12-C13 -73°; hydrogen bond N11-H···O5 1.91 Å, 0.85
- 4: O1-C2-N3-C4 179°; C2-N3-C4-O5 0°; N3-C4-C6-C7 -180°; O1-C2-N11-C12 -3°; C2-N11-C12-C13 53°; hydrogen bond N11-H···O5 1.88 Å, 3.17
- 5: O1-C2-N3-C4 -176°; C2-N3-C4-O5 2°; N3-C4-C6-C7 20°; O1-C2-N11-C12 5°; C2-N11-C12-C13 -68°; hydrogen bond N11-H···O5 1.93 Å, 5.40